Geometry, computed (gas phase, Å, at the energy minimum)

NCC(=O)OCc1ccccc1, C9H11NO2:

Rotational constants (GHz): 2.036, 0.481, 0.454

23
NCC(=O)OCc1ccccc1 C9H11NO2
C -1.1882 1.3700 0.1816
H -0.8151 0.9039 3.9988
C 0.7353 -1.0530 -1.5090
H -1.6968 -1.9494 0.3423
H 2.8970 -0.1347 -2.8222
H -0.9040 3.1809 3.0333
C -1.1388 0.0852 0.7200
H -0.9682 -1.0693 2.5196
O 0.1152 -1.6264 -0.4660
C -1.2070 -1.1230 -0.1652
C -0.9677 2.3164 2.3877
H 2.6901 -1.3639 -0.7717
C -1.0041 -0.0726 2.0989
C -0.9172 1.0366 2.9310
N 2.8495 -1.1449 -2.8390
H 2.0596 -2.7015 -1.6931
H -1.2797 1.4913 -0.8889
C -1.1044 2.4812 1.0138
C 2.1334 -1.6147 -1.6755
H -1.1452 3.4747 0.5897
H 2.3304 -1.3767 -3.6756
H -1.7189 -0.9035 -1.0986
O 0.2448 -0.2066 -2.2119

NCC(=O)OCc1ccco1, C7H9NO3:

Rotational constants (GHz): 2.561, 0.574, 0.548

20
NCC(=O)OCc1ccco1 C7H9NO3
O -0.5502 0.8009 1.0796
C -0.2152 -2.0577 -0.7823
H 0.6191 3.0277 1.5159
H -2.9446 -1.7210 -2.5894
H -0.2106 -1.0923 1.8506
C -0.8971 -2.3869 -1.9958
H -1.9029 -0.5396 1.7332
C 0.7656 1.0044 0.8976
H 2.8597 2.2697 -0.2061
C -2.1004 -1.7668 -1.9270
C -0.9415 -0.5814 1.2306
N 2.4550 2.8104 0.5470
H 2.9542 2.5270 1.3796
H 0.7748 -2.3445 -0.4759
H -0.5421 -2.9997 -2.8044
C 1.0560 2.4762 0.6838
O -2.2222 -1.0787 -0.7634
H 0.5091 2.7892 -0.2059
O 1.5935 0.1300 0.9052
C -1.0601 -1.2672 -0.0730

NCCC(=O)OCC(=O)O, C5H9NO4:

Rotational constants (GHz): 2.274, 0.936, 0.769

19
NCCC(=O)OCC(=O)O C5H9NO4
H -1.4260 0.5229 2.2594
H -1.6487 -0.8425 1.4102
O 3.6216 -0.5670 0.8979
C -1.9021 0.8576 0.2935
N -1.2530 0.0887 1.3621
H 2.2461 -1.9496 -0.8940
C 0.0018 0.3180 -1.1497
O 0.5265 -0.8912 -0.8511
H -1.9036 0.9190 -1.8577
C 2.4429 -0.5307 0.6726
O 1.5544 -0.1817 1.5962
C -1.4983 0.2935 -1.0660
H -1.8639 -0.7251 -1.1839
C 1.9462 -0.9228 -0.7119
H 0.6183 -0.1725 1.2933
O 0.6619 1.2966 -1.3727
H 2.4189 -0.2643 -1.4346
H -1.5518 1.8860 0.3639
H -2.9913 0.8651 0.3723

NCCC(=O)OCC1CC1, C7H13NO2:

Rotational constants (GHz): 3.492, 0.604, 0.576

23
NCCC(=O)OCC1CC1 C7H13NO2
H 0.7948 1.5686 -2.6206
C 0.5391 0.8214 2.5066
H -1.6110 0.3144 2.6316
H -1.3368 -1.9618 1.5890
O 0.9833 -0.2414 -0.5823
H 0.3519 -1.5653 1.1948
H -0.0066 0.0370 4.5186
C -0.2069 -0.2035 -0.7843
H -0.3699 1.2326 -3.9002
H -1.5046 1.1595 -1.7315
H 1.5567 -0.6664 -2.8322
C -0.6414 -0.1005 2.3935
H 0.3492 1.8418 2.8011
H 1.3359 0.6842 1.7923
C -0.8531 0.3370 -2.0319
H 0.9907 -1.1043 3.5118
O -1.1318 -0.6429 0.0817
C 0.1646 0.7890 -3.0609
H 1.4867 -0.0862 -4.3482
N 0.9210 -0.3575 -3.5562
C -0.6474 -1.1586 1.3389
H -1.4906 -0.4442 -2.4463
C 0.3262 -0.2531 3.5346

NCCC(=O)OC[C@H]1CO1, C6H11NO3:

Rotational constants (GHz): 3.577, 0.603, 0.566

21
NCCC(=O)OC[C@H]1CO1 C6H11NO3
H -3.8819 -0.4180 1.6348
H 2.7223 -1.4995 -0.0700
H -1.4468 -0.7451 -1.7263
N -2.9671 -0.6933 1.3064
O 3.6987 1.1803 -0.0215
H 1.9303 2.0030 0.8384
H 2.6962 0.4400 -1.7372
H 2.4680 2.7476 -0.7596
H -1.5754 -2.0191 -0.5246
H -2.7270 0.7899 -0.2244
C -1.5388 -0.9376 -0.6561
H -2.2889 -0.2072 1.8784
H -3.6461 -0.6503 -0.6556
C 2.5924 0.5512 -0.6633
H 1.9589 -0.4231 1.1261
O 0.8017 -1.0578 -0.4830
C -0.2854 -0.4315 0.0029
O -0.2398 0.4221 0.8541
C -2.7882 -0.2945 -0.0863
C 2.0624 -0.6469 0.0671
C 2.4548 1.8901 -0.1001

NCCC(=O)OCCc1ccccc1, C11H15NO2:

Rotational constants (GHz): 1.153, 0.422, 0.348

29
NCCC(=O)OCCc1ccccc1 C11H15NO2
C 0.4428 -0.0930 2.0553
C 2.1450 -3.1449 0.5598
C 1.5197 -0.5411 -0.1752
H -1.4979 0.3022 -1.7911
C 2.1631 -1.3830 -1.0760
N -0.5108 2.7939 -1.9202
C -2.0883 1.0531 -1.2666
H -2.2602 2.3432 -2.9503
H -1.3268 -1.3150 2.2943
O -1.5682 -0.1823 0.6610
H -1.5753 0.4150 2.6424
C 1.1809 -0.9904 1.1009
C -1.9226 2.4128 -1.9170
H -2.5633 3.1377 -1.4067
H 0.7607 -0.2891 3.0812
H 1.2477 -2.6604 2.4464
H -3.1299 0.7265 -1.2931
H -0.3623 3.5772 -2.5409
C 2.4772 -2.6874 -0.7110
H 2.9799 -3.3416 -1.4092
H 2.3902 -4.1559 0.8533
H -0.2540 3.1030 -0.9913
C -1.0648 -0.3014 2.0016
H 1.2788 0.4736 -0.4692
O -1.3944 2.0529 0.8156
H 0.6618 0.9508 1.8377
C 1.5007 -2.3003 1.4566
H 2.4192 -1.0181 -2.0609
C -1.6488 1.0620 0.1725